Computed enthalpies of homolysis (gas phase, 298.15 K, some bonds left out, ±0.5 kcal/mol)

CBC=O:

bond  radicals formed  enthalpy of homolysis (kcal/mol)
C-B   [BH]C + [CH]=O   87.0
C-H   [CH2]BC=O + [H]  94.4
C-H   CB[C]=O + [H]    57.5

C#Cc1cccc(C(=O)NCC=C)c1:

bond  radicals formed                    enthalpy of homolysis (kcal/mol)
C-C   [C]#C + C=CCNC(=O)c1c[c]ccc1       139.7
C-C   C#Cc1c[c]ccc1 + C=CCN[C]=O         101.1
C-N   C#Cc1cccc([C]=O)c1 + C=CC[NH]      96.9
C-N   C#Cc1cccc(C([NH])=O)c1 + [CH2]C=C  79.9
C-C   C#Cc1cccc(C(=O)N[CH2])c1 + [CH]=C  93.4
C-H   [C]#Cc1cccc(C(=O)NCC=C)c1 + [H]    131.1
C-H   C#Cc1[c]ccc(C(=O)NCC=C)c1 + [H]    114.2
C-H   C#Cc1c[c]cc(C(=O)NCC=C)c1 + [H]    113.0
C-H   C#Cc1cc[c]c(C(=O)NCC=C)c1 + [H]    111.4
N-H   C#Cc1cccc(C(=O)[N]CC=C)c1 + [H]    106.9
C-H   C#Cc1cccc(C(=O)N[CH]C=C)c1 + [H]   79.2
C-H   C#Cc1cccc(C(=O)NC[C]=C)c1 + [H]    109.2
C-H   [CH]=CCNC(=O)c1cccc(C#C)c1 + [H]   111.0
C-H   C#Cc1[c]c(C(=O)NCC=C)ccc1 + [H]    112.0

C=CC(CCO)CC(C=C)c1ccc(C)cc1:

bond  radicals formed                         enthalpy of homolysis (kcal/mol)
C-C   [CH]=C + C=CC(C[CH]CCO)c1ccc(C)cc1      100.5
C-C   C=C[CH]CC(C=C)c1ccc(C)cc1 + [CH2]CO     76.0
C-C   [CH2]C(C=C)CC(C=C)c1ccc(C)cc1 + [CH2]O  87.4
C-O   [CH2]CC(C=C)CC(C=C)c1ccc(C)cc1 + [OH]   94.5
C-C   C=C[CH]CCO + [CH2]C(C=C)c1ccc(C)cc1     76.8
C-C   [CH2]C(C=C)CCO + C=C[CH]c1ccc(C)cc1     68.3
C-C   C=CC(C[CH]c1ccc(C)cc1)CCO + [CH]=C      88.1
C-C   C=C[CH]CC(C=C)CCO + Cc1cc[c]cc1         89.0
C-C   C=CC(CCO)CC(C=C)c1cc[c]cc1 + [CH3]      103.8
C-H   [CH]=CC(CCO)CC(C=C)c1ccc(C)cc1 + [H]    111.4
C-H   C=[C]C(CCO)CC(C=C)c1ccc(C)cc1 + [H]     107.8
C-H   C=C[C](CCO)CC(C=C)c1ccc(C)cc1 + [H]     85.0
C-H   C=CC([CH]CO)CC(C=C)c1ccc(C)cc1 + [H]    98.9
C-H   C=CC(C[CH]O)CC(C=C)c1ccc(C)cc1 + [H]    94.6
O-H   C=CC(CC[O])CC(C=C)c1ccc(C)cc1 + [H]     105.1
C-H   C=CC([CH]C(C=C)c1ccc(C)cc1)CCO + [H]    99.6
C-H   C=C[C](CC(C=C)CCO)c1ccc(C)cc1 + [H]     79.3
C-H   C=[C]C(CC(C=C)CCO)c1ccc(C)cc1 + [H]     108.1
C-H   [CH]=CC(CC(C=C)CCO)c1ccc(C)cc1 + [H]    111.1
C-H   C=CC(CCO)CC(C=C)c1[c]cc(C)cc1 + [H]     111.6
C-H   C=CC(CCO)CC(C=C)c1c[c]c(C)cc1 + [H]     112.2
C-H   [CH2]c1ccc(C(C=C)CC(C=C)CCO)cc1 + [H]   89.3

C=C(C)c1ncccc1[N+](=O)[O-]:

bond  radicals formed                       enthalpy of homolysis (kcal/mol)
C-C   C=[C]c1ncccc1[N+](=O)[O-] + [CH3]     94.1
C-C   C=[C]C + O=[N+]([O-])c1[c]nccc1       106.9
C-H   [CH]=C(C)c1ncccc1[N+](=O)[O-] + [H]   112.5
C-H   [CH2]C(=C)c1ncccc1[N+](=O)[O-] + [H]  89.3
C-H   C=C(C)c1n[c]ccc1[N+](=O)[O-] + [H]    107.8
C-H   C=C(C)c1nc[c]cc1[N+](=O)[O-] + [H]    114.2
C-H   C=C(C)c1ncc[c]c1[N+](=O)[O-] + [H]    114.6
C-N   C=C(C)c1[c]cccn1 + O=[N+][O-]         65.8

CC(C)c1cccc(C(=O)CC=O)c1:

bond  radicals formed                     enthalpy of homolysis (kcal/mol)
C-C   [CH3] + C[CH]c1cccc(C(=O)CC=O)c1    77.0
C-C   C[CH]C + O=CCC(=O)c1c[c]ccc1        101.6
C-C   CC(C)c1c[c]ccc1 + O=[C]CC=O         99.3
C-C   CC(C)c1cccc([C]=O)c1 + [CH2]C=O     76.0
C-C   [CH2]C(=O)c1cccc(C(C)C)c1 + [CH]=O  76.9
C-H   [CH2]C(C)c1cccc(C(=O)CC=O)c1 + [H]  101.9
C-H   C[C](C)c1cccc(C(=O)CC=O)c1 + [H]    87.4
C-H   CC(C)c1[c]ccc(C(=O)CC=O)c1 + [H]    112.5
C-H   CC(C)c1c[c]cc(C(=O)CC=O)c1 + [H]    112.6
C-H   CC(C)c1cc[c]c(C(=O)CC=O)c1 + [H]    112.7
C-H   CC(C)c1cccc(C(=O)[CH]C=O)c1 + [H]   90.2
C-H   CC(C)c1cccc(C(=O)C[C]=O)c1 + [H]    90.0
C-H   CC(C)c1[c]c(C(=O)CC=O)ccc1 + [H]    111.5

CN(C)C(=O)C[SiH3]:

bond  radicals formed              enthalpy of homolysis (kcal/mol)
C-N   [CH3] + C[N]C(=O)C[SiH3]     88.1
C-N   C[N]C + O=[C]C[SiH3]         89.9
C-C   CN(C)[C]=O + [CH2][SiH3]     83.9
C-Si  [CH2]C(=O)N(C)C + [SiH3]     84.6
C-H   [CH2]N(C)C(=O)C[SiH3] + [H]  92.6
C-H   CN(C)C(=O)[CH][SiH3] + [H]   96.1
Si-H  CN(C)C(=O)C[SiH2] + [H]      92.8

CC(=O)NC1CCNC(=O)C1:

bond  radicals formed                enthalpy of homolysis (kcal/mol)
C-C   [CH3] + O=[C]NC1CCNC(=O)C1     88.6
C-N   C[C]=O + [NH]C1CCNC(=O)C1      96.9
C-N   CC([NH])=O + O=C1C[CH]CCN1     96.0
C-H   [CH2]C(=O)NC1CCNC(=O)C1 + [H]  98.4
N-H   CC(=O)[N]C1CCNC(=O)C1 + [H]    107.8
C-H   CC(=O)N[C]1CCNC(=O)C1 + [H]    94.8
C-H   CC(=O)NC1[CH]CNC(=O)C1 + [H]   101.0
C-H   CC(=O)NC1C[CH]NC(=O)C1 + [H]   91.1
N-H   CC(=O)NC1CC[N]C(=O)C1 + [H]    107.0
C-H   CC(=O)NC1[CH]C(=O)NCC1 + [H]   94.7

NCC1COC(Cl)C1:

bond  radicals formed           enthalpy of homolysis (kcal/mol)
C-N   [NH2] + [CH2]C1COC(Cl)C1  86.0
C-C   [CH2]N + ClC1C[CH]CO1     81.1
C-Cl  NCC1C[CH]OC1 + [Cl]       84.0
N-H   [NH]CC1COC(Cl)C1 + [H]    100.1
C-H   N[CH]C1COC(Cl)C1 + [H]    92.1
C-H   NC[C]1COC(Cl)C1 + [H]     97.2
C-H   NCC1[CH]OC(Cl)C1 + [H]    95.5
C-H   NCC1CO[C](Cl)C1 + [H]     96.5
C-H   NCC1[CH]C(Cl)OC1 + [H]    97.7